Relaxed molecules: computed positions (bohr); atoms in the order of the SMILES, hydrogens last

atom x y z
C1 3.126 -1.901 7.508
O2 3.062 -3.052 5.096
C3 1.889 -1.757 3.219
C4 0.794 0.616 3.498
C5 -0.337 1.763 1.414
C6 -0.430 0.594 -0.940
C7 -1.683 1.878 -3.046
C8 -2.371 0.835 -5.245
C9 -3.684 2.289 -7.252
Cl10 -1.851 2.326 -10.120
C11 0.697 -1.795 -1.177
C12 1.837 -2.954 0.863
H13 4.118 -0.096 7.447
H14 4.143 -3.200 8.722
H15 1.221 -1.616 8.246
H16 0.812 1.585 5.291
H17 -1.183 3.611 1.644
H18 -2.115 3.861 -2.743
H19 -2.012 -1.141 -5.640
H20 -5.482 1.448 -7.773
H21 -3.969 4.246 -6.709
H22 0.705 -2.746 -2.984
H23 2.714 -4.788 0.682

Bonds of each atom but hydrogen, with their lengths:
C1: O2 2.673, H13 2.061, H14 2.048, H15 2.063
O2: C1 2.673, C3 2.564
C3: O2 2.564, C4 2.628, C12 2.643
C4: C3 2.628, C5 2.634, H16 2.038
C5: C4 2.634, C6 2.630, H17 2.045
C6: C5 2.630, C7 2.767, C11 2.652
C7: C6 2.767, C8 2.529, H18 2.052
C8: C7 2.529, C9 2.805, H19 2.047
C9: C8 2.805, Cl10 3.404, H20 2.052, H21 2.051
Cl10: C9 3.404
C11: C6 2.652, C12 2.609, H22 2.042
C12: C3 2.643, C11 2.609, H23 2.041

Double bond: C7=C8
Aromatic bonds: C3:C4, C3:C12, C4:C5, C5:C6, C6:C11, C11:C12

C7=C8 E: C6 and C9 on opposite sides

SMILES: COc1ccc(/C=C/CCl)cc1


atom x y z
C1 -2.777 2.999 0.654
S2 0.134 2.239 2.234
O3 2.268 2.961 0.518
C4 -0.296 -1.241 1.899
O5 -2.096 -2.194 2.876
C6 1.757 -2.564 0.443
C7 1.307 -2.361 -2.416
O8 0.746 -4.171 -3.655
O9 1.556 -0.063 -3.409
H10 -2.973 5.042 0.723
H11 -2.678 2.339 -1.290
H12 -4.300 2.084 1.686
H13 1.722 -4.548 0.950
H14 3.573 -1.703 0.900
H15 2.059 1.183 -2.111

Bonds of each atom but hydrogen, with their lengths:
C1: S2 3.398, H10 2.054, H11 2.055, H12 2.055
S2: C1 3.398, O3 2.832, C4 3.522
O3: S2 2.832
C4: S2 3.522, O5 2.259, C6 2.843
O5: C4 2.259
C6: C4 2.843, C7 2.901, H13 2.048, H14 2.061
C7: C6 2.901, O8 2.264, O9 2.516
O8: C7 2.264
O9: C7 2.516, H15 1.868

Double bonds: S2=O3, C4=O5, C7=O8

SMILES: C[S@](=O)C(=O)CC(=O)O


atom x y z
C1 -9.026 -3.049 0.715
C2 -6.542 -2.181 -0.386
O3 -6.440 -0.905 -2.307
N4 -4.440 -2.934 0.868
C5 -1.892 -2.287 0.058
C6 -1.243 -3.120 -2.674
C7 -0.558 -0.686 -4.079
C8 0.444 1.048 -2.024
O9 2.929 0.162 -1.425
C10 4.385 1.570 0.155
C11 6.728 0.523 0.772
C12 8.378 1.819 2.337
C13 7.719 4.173 3.316
C14 5.390 5.202 2.704
C15 3.707 3.920 1.130
C16 -1.360 0.578 0.166
H17 -8.840 -3.855 2.597
H18 -9.839 -4.462 -0.541
H19 -10.309 -1.447 0.776
H20 -4.657 -3.959 2.446
H21 -0.644 -3.256 1.372
H22 -2.824 -4.098 -3.548
H23 0.368 -4.399 -2.628
H24 -2.261 0.162 -4.865
H25 0.822 -0.961 -5.579
H26 0.537 3.018 -2.620
H27 7.215 -1.299 -0.010
H28 10.188 0.989 2.793
H29 9.007 5.182 4.538
H30 4.849 7.026 3.451
H31 1.903 4.763 0.697
H32 -3.107 1.609 -0.184
H33 -0.592 1.158 1.983

Bonds of each atom but hydrogen, with their lengths:
C1: C2 2.852, H17 2.056, H18 2.058, H19 2.053
C2: C1 2.852, O3 2.308, N4 2.561
O3: C2 2.308
N4: C2 2.561, C5 2.751, H20 1.894
C5: N4 2.751, C6 2.929, C16 2.916, H21 2.055
C6: C5 2.929, C7 2.893, H22 2.054, H23 2.057
C7: C6 2.893, C8 2.869, H24 2.058, H25 2.057
C8: C7 2.869, O9 2.705, C16 2.876, H26 2.060
O9: C8 2.705, C10 2.569
C10: O9 2.569, C11 2.639, C15 2.633
C11: C10 2.639, C12 2.618, H27 2.042
C12: C11 2.618, C13 2.633, H28 2.043
C13: C12 2.633, C14 2.619, H29 2.042
C14: C13 2.619, C15 2.637, H30 2.044
C15: C10 2.633, C14 2.637, H31 2.038
C16: C5 2.916, C8 2.876, H32 2.059, H33 2.056

Double bond: C2=O3
Aromatic bonds: C10:C11, C10:C15, C11:C12, C12:C13, C13:C14, C14:C15

C8 [C@H]: H26, O9, C16 anticlockwise seen from C7

SMILES: CC(=O)N[C@H]1CC[C@H](Oc2ccccc2)C1


atom x y z
C1 -4.592 -2.275 -4.128
C2 -2.597 -3.791 -4.374
C3 -1.377 -5.122 -2.212
S4 1.813 -3.972 -1.624
C5 1.142 -0.846 -0.787
C6 2.088 0.129 1.330
O7 1.742 2.666 1.817
C8 2.684 3.566 4.041
C9 2.177 6.340 4.254
O10 3.760 2.277 5.562
H11 -5.463 -1.966 -2.304
H12 -5.408 -1.323 -5.739
H13 -1.731 -4.061 -6.210
H14 -1.119 -7.125 -2.615
H15 -2.487 -4.935 -0.490
H16 0.063 0.306 -2.087
H17 3.161 -0.903 2.722
H18 2.870 7.022 6.055
H19 0.159 6.691 4.082
H20 3.117 7.323 2.713

Bonds of each atom but hydrogen, with their lengths:
C1: C2 2.518, H11 2.045, H12 2.041
C2: C1 2.518, C3 2.817, H13 2.048
C3: C2 2.817, S4 3.442, H14 2.059, H15 2.057
S4: C3 3.442, C5 3.305
C5: S4 3.305, C6 2.515, H16 2.045
C6: C5 2.515, O7 2.606, H17 2.038
O7: C6 2.606, C8 2.578
C8: O7 2.578, C9 2.828, O10 2.266
C9: C8 2.828, H18 2.047, H19 2.056, H20 2.055
O10: C8 2.266

Double bonds: C1=C2, C5=C6, C8=O10

C5=C6 E: S4 and O7 on opposite sides

SMILES: C=CCS/C=C/OC(C)=O


atom x y z
O1 -3.402 -1.716 -4.808
C2 -2.797 -1.423 -2.718
C3 -2.170 -1.071 -0.342
Br4 -2.758 -3.859 1.820
C5 -0.841 1.214 0.668
C6 1.937 0.749 1.187
O7 3.131 0.344 -1.178
H8 -1.776 1.826 2.402
H9 -1.007 2.741 -0.706
H10 2.152 -0.894 2.420
H11 2.737 2.396 2.143
H12 4.795 -0.306 -0.890

Bonds of each atom but hydrogen, with their lengths:
O1: C2 2.195
C2: O1 2.195, C3 2.482
C3: C2 2.482, Br4 3.577, C5 2.830
Br4: C3 3.577
C5: C3 2.830, C6 2.864, H8 2.063, H9 2.061
C6: C5 2.864, O7 2.680, H10 2.065, H11 2.066
O7: C6 2.680, H12 1.810

Double bonds: O1=C2, C2=C3

SMILES: O=C=C(Br)CCO


atom x y z
C1 -1.500 2.493 -6.750
C2 -1.167 1.529 -4.440
N3 -2.971 -0.123 -3.450
C4 -2.699 -1.086 -1.238
C5 -0.656 -0.717 0.579
C6 -0.698 -1.900 2.824
C7 1.267 -1.638 4.797
C8 3.518 0.035 4.297
O9 1.025 -2.766 6.785
H10 -0.132 3.774 -7.553
H11 -3.155 1.995 -7.835
H12 0.496 2.030 -3.349
H13 -4.193 -2.354 -0.618
H14 0.902 0.519 0.115
H15 -2.247 -3.145 3.319
H16 4.515 -0.575 2.602
H17 4.780 -0.054 5.910
H18 2.912 1.981 4.005

Bonds of each atom but hydrogen, with their lengths:
C1: C2 2.525, H10 2.039, H11 2.041
C2: C1 2.525, N3 2.639, H12 2.051
N3: C2 2.639, C4 2.428
C4: N3 2.428, C5 2.759, H13 2.055
C5: C4 2.759, C6 2.538, H14 2.042
C6: C5 2.538, C7 2.797, H15 2.048
C7: C6 2.797, C8 2.849, O9 2.298
C8: C7 2.849, H16 2.059, H17 2.050, H18 2.059
O9: C7 2.298

Double bonds: C1=C2, N3=C4, C5=C6, C7=O9

N3=C4 Z: C2 and C5 on the same side
C5=C6 E: C4 and C7 on opposite sides

SMILES: C=C/N=C\C=C\C(C)=O